**Geometry and vibrations of O=C(O)Cc1ccc(/N=N/c2c[nH]nn2)cc1, C10H9N5O2 (computed, isolated molecules, Å, at the energy minimum)**

Frequencies (harmonic, cm-1): 13, 30, 35, 37, 76, 89, 119, 192, 209, 282, 335, 341, 404, 420, 431, 507, 535, 543, 590, 600, 629, 646, 690, 720, 728, 740, 798, 825, 841, 852, 864, 918, 920, 957, 972, 982, 996, 1031, 1034, 1059, 1115, 1120, 1139, 1175, 1223, 1228, 1239, 1271, 1315, 1331, 1336, 1347, 1364, 1391, 1451, 1485, 1494, 1512, 1543, 1565, 1630, 1653, 1816, 3084, 3146, 3183, 3187, 3205, 3220, 3308, 3664, 3768
Zero-point energy: 505.4 kJ/mol
Entropy at 298.15 K (vibrations below 60 cm^-1 counted as 60): 510.7 J/(mol K)
Rotational constants (GHz): 1.912, 0.152, 0.147

26
O=C(O)Cc1ccc(/N=N/c2c[nH]nn2)cc1
C 3.4881 0.7212 1.6143
C -1.8382 -0.3054 0.7350
C -2.3127 -0.0954 -0.5619
C -3.7599 -0.3574 -0.9054
C -0.0942 0.5586 -1.2421
H -4.1592 0.4555 -1.5074
H 4.4153 1.4048 -0.3159
N 5.5502 1.2441 1.4902
C -3.8671 -1.6179 -1.7254
H 0.6058 0.8936 -1.9945
H -4.0151 -3.4699 -1.5448
N 1.7449 0.6229 0.2643
H 6.4775 1.5292 1.2301
O -4.0076 -2.7101 -0.9488
H -0.1371 -0.2371 2.0539
N 4.0544 0.5645 2.8407
H -1.7876 0.4861 -2.5589
N 2.1288 0.4422 1.4454
C -1.4289 0.3345 -1.5496
N 5.3098 0.8822 2.7661
C -0.5083 -0.0815 1.0523
C 0.3657 0.3548 0.0556
O -3.8012 -1.6718 -2.9248
H -4.3494 -0.4624 0.0021
C 4.4471 1.1618 0.7282
H -2.5212 -0.6473 1.5013